Calculated positions (nm), relaxed positions (nm), forces (kJ/mol/nm, ±9) and work on the way back, half of force times distance (kJ/mol), distorted molecules. Atoms in the order of the SMILES, hydrogens last

# C#CN(C(N)=O)C(=O)O

13
positions, relaxed positions, forces, work
C 0.0804 -0.1816 0.1544 0.0804 -0.1816 0.1544 142 -286 337 0.0
C 0.0431 -0.1105 0.0649 0.0431 -0.1105 0.0649 1661 -3279 3837 0.0
N 0.0040 -0.0322 -0.0240 0.0006 -0.0255 -0.0318 -2773 5638 -6134 47.5
C -0.0284 0.1082 0.0007 -0.0284 0.1082 0.0007 433 -900 925 0.0
N -0.0101 0.1410 0.1293 -0.0101 0.1410 0.1293 -86 232 -103 0.0
O -0.0675 0.1877 -0.0840 -0.0675 0.1877 -0.0840 176 -634 21 0.0
C -0.0126 -0.0812 -0.1648 -0.0126 -0.0812 -0.1648 403 -839 884 0.0
O 0.0138 -0.1960 -0.1829 0.0138 -0.1960 -0.1829 -59 18 -277 0.0
O -0.0541 0.0036 -0.2559 -0.0541 0.0036 -0.2559 83 49 475 0.0
H 0.1133 -0.2471 0.2312 0.1133 -0.2471 0.2312 -6 17 -20 0.0
H 0.0212 0.0740 0.1970 0.0212 0.0740 0.1970 12 -39 -3 0.0
H -0.0306 0.2356 0.1556 -0.0306 0.2356 0.1556 12 -3 47 0.0
H -0.0689 0.0918 -0.2135 -0.0689 0.0918 -0.2135 1 27 9 0.0

Sum of the work: 47.5 kJ/mol. Energy above the relaxed shape: 45.1 kJ/mol

# C[Si](C)(C)C=C=CCCl

22
positions, relaxed positions, forces, work
C -0.1229 0.1734 0.1465 -0.1224 0.1677 0.1508 -5132 -6661 -4647 7.7
Si -0.0795 -0.0215 0.1038 -0.0688 -0.0039 0.1004 488 6160 -3034 62.0
C -0.1074 -0.1181 0.2421 -0.1003 -0.1230 0.2405 7558 -1850 1936 29.8
C -0.1569 -0.0708 -0.0586 -0.1571 -0.0581 -0.0542 -9292 19185 6218 136.4
C 0.1012 -0.0013 0.0540 0.1153 -0.0003 0.0660 -7648 7784 20046 70.2
C 0.1540 -0.0488 -0.0301 0.1619 -0.0288 -0.0527 12423 -7780 -25236 256.4
C 0.2081 -0.0583 -0.1879 0.2008 -0.0559 -0.1750 -2068 2744 7131 56.8
C 0.2265 0.0506 -0.2892 0.2141 0.0502 -0.2787 837 -94 1283 1.6
Cl 0.1081 0.0202 -0.4177 0.0867 0.0332 -0.4050 -242 24 -726 -1.9
H -0.2307 0.1712 0.1727 -0.2288 0.1694 0.1752 246 6 -114 0.1
H -0.0816 0.2079 0.2217 -0.0676 0.2020 0.2386 4280 2987 6916 79.6
H -0.1171 0.2372 0.0679 -0.1052 0.2393 0.0704 481 1618 -2443 1.5
H -0.0736 -0.2192 0.2063 -0.0693 -0.2241 0.2140 57 491 609 1.3
H -0.2020 -0.1318 0.2562 -0.2065 -0.1260 0.2657 -5448 -305 1926 20.5
H -0.0274 -0.0830 0.3282 -0.0458 -0.0937 0.3304 -2575 -983 -1692 27.1
H -0.1479 0.0070 -0.1302 -0.1352 0.0083 -0.1380 745 382 -704 7.7
H -0.1248 -0.1431 -0.0745 -0.1271 -0.1588 -0.0833 8274 -19607 -5334 167.9
H -0.2647 -0.0709 -0.0417 -0.2649 -0.0583 -0.0383 -82 -580 13 -3.6
H 0.1852 0.0195 0.1486 0.1862 0.0258 0.1442 -2116 -52 -1598 2.3
H 0.2181 -0.1506 -0.2207 0.2230 -0.1580 -0.2036 669 -4157 -1062 7.9
H 0.1902 0.1393 -0.2362 0.2025 0.1491 -0.2360 838 416 -686 7.1
H 0.3343 0.0516 -0.3389 0.3086 0.0437 -0.3318 -2295 274 1197 32.7

Sum of the work: 971.2 kJ/mol. Energy above the relaxed shape: 973.3 kJ/mol

# CP(C)C(=O)C(=O)Oc1ccccc1

25
positions, relaxed positions, forces, work
C -0.0803 0.2188 0.2449 -0.0764 0.2236 0.2408 2133 2003 -3501 16.1
P 0.1002 0.1760 0.2661 0.0995 0.1752 0.2642 -879 -1161 -220 1.0
C 0.1799 0.3288 0.2452 0.1835 0.3367 0.2469 1458 3829 1773 19.3
C 0.1385 0.1178 0.0963 0.1390 0.1113 0.0951 1406 -1193 -965 4.8
O 0.2393 0.1473 0.0291 0.2331 0.1484 0.0291 -2649 -571 1565 7.9
C 0.0432 -0.0078 0.0552 0.0501 -0.0046 0.0472 9984 7721 -9155 83.4
O -0.0273 -0.0664 0.1117 -0.0257 -0.0617 0.1208 -8688 -6674 7898 13.3
O 0.0735 -0.0309 -0.0828 0.0688 -0.0298 -0.0830 -1138 319 617 2.8
C -0.0111 -0.1274 -0.1408 -0.0056 -0.1323 -0.1421 2992 -1976 1778 11.9
C 0.0050 -0.2593 -0.0928 -0.0028 -0.2616 -0.0924 -4529 -108 -4208 16.9
C -0.0798 -0.3601 -0.1623 -0.0733 -0.3602 -0.1603 2496 1042 1728 9.8
C -0.1496 -0.3290 -0.2767 -0.1447 -0.3295 -0.2757 2081 4059 1345 4.8
C -0.1448 -0.1941 -0.3279 -0.1454 -0.1991 -0.3239 947 -2795 3072 12.8
C -0.0735 -0.0997 -0.2573 -0.0755 -0.0995 -0.2570 -1228 650 -1228 1.1
H -0.1389 0.1343 0.2393 -0.1386 0.1345 0.2383 -1175 -1763 -51 -0.3
H -0.0912 0.2813 0.1438 -0.0920 0.2823 0.1505 39 -1215 2084 6.4
H -0.1078 0.2796 0.3244 -0.1054 0.2837 0.3269 -553 1054 1400 3.2
H 0.1580 0.4020 0.3347 0.1614 0.3967 0.3351 370 -1428 -1437 4.1
H 0.2900 0.3219 0.2399 0.2909 0.3209 0.2421 -379 -483 431 0.5
H 0.1626 0.3883 0.1568 0.1519 0.3903 0.1574 -751 -106 -474 3.8
H 0.0582 -0.2806 -0.0094 0.0527 -0.2844 -0.0027 1494 -670 2181 4.5
H -0.0725 -0.4632 -0.1255 -0.0723 -0.4615 -0.1225 -239 434 -203 0.0
H -0.1985 -0.4022 -0.3229 -0.1990 -0.4069 -0.3278 -2039 -2559 -1904 11.2
H -0.2052 -0.1717 -0.4061 -0.2002 -0.1747 -0.4138 -1240 833 -2316 4.6
H -0.0729 0.0004 -0.2925 -0.0738 0.0025 -0.2927 85 753 -208 0.8

Sum of the work: 244.7 kJ/mol. Energy above the relaxed shape: 238.7 kJ/mol

# CC/C=C/c1ccc(OC)cc1

26
positions, relaxed positions, forces, work
C 0.4818 -0.0535 0.0878 0.4651 -0.0365 0.0906 -10904 4583 4872 136.8
C 0.3752 0.0633 0.0143 0.3830 0.0668 0.0137 5399 1589 -1361 24.2
C 0.2375 0.0496 0.0277 0.2371 0.0566 0.0444 -4503 -26 6218 52.7
C 0.1357 0.0170 -0.0506 0.1431 0.0275 -0.0462 676 841 2488 12.4
C -0.0076 0.0074 -0.0191 -0.0011 0.0141 -0.0229 3340 -542 -2536 13.9
C -0.0414 0.0359 0.1086 -0.0601 0.0257 0.1040 -7463 -1656 203 77.8
C -0.2089 0.0106 0.1330 -0.1963 0.0128 0.1211 5584 2085 -6044 73.4
C -0.2775 0.0083 0.0017 -0.2792 -0.0125 0.0113 1241 -4050 5236 66.2
O -0.4074 -0.0439 0.0370 -0.4119 -0.0234 0.0388 2252 3178 -2246 25.5
C -0.4832 -0.0420 -0.0802 -0.4977 -0.0486 -0.0706 -3684 -10618 5797 89.6
C -0.2130 -0.0374 -0.1204 -0.2234 -0.0247 -0.1153 333 1708 68 9.3
C -0.0778 -0.0324 -0.1443 -0.0854 -0.0114 -0.1307 -1337 1620 5170 57.2
H 0.4639 -0.0194 0.2046 0.4503 -0.0256 0.1981 147 -1573 -2409 11.7
H 0.4499 -0.1459 0.0665 0.4351 -0.1376 0.0631 -810 -3131 -720 -5.8
H 0.5675 -0.0247 0.0786 0.5715 -0.0255 0.0701 9396 2532 -1986 26.2
H 0.4023 0.0518 -0.0934 0.3985 0.0545 -0.0936 -157 267 427 0.6
H 0.4050 0.1889 0.0382 0.4187 0.1668 0.0396 -422 -3707 -256 37.9
H 0.1925 0.0657 0.1449 0.2090 0.0727 0.1481 1791 -221 -2702 9.7
H 0.1741 0.0046 -0.1413 0.1746 0.0121 -0.1490 451 -866 -4365 13.7
H 0.0200 0.0559 0.1928 0.0017 0.0449 0.1907 407 148 186 -4.7
H -0.2542 0.0435 0.2195 -0.2415 0.0216 0.2189 -1020 163 1669 -8.8
H -0.4943 0.0274 -0.1447 -0.4922 0.0318 -0.1443 450 4962 -4079 10.6
H -0.5844 -0.0549 -0.0228 -0.5980 -0.0532 -0.0296 912 252 -1871 0.4
H -0.4659 -0.1624 -0.1226 -0.4737 -0.1436 -0.1188 -539 3517 114 35.4
H -0.2673 -0.0336 -0.2081 -0.2846 -0.0444 -0.2019 -1704 -585 -1445 13.4
H -0.0283 -0.0240 -0.2380 -0.0427 -0.0210 -0.2296 163 -472 -428 -3.7

Sum of the work: 775.6 kJ/mol. Energy above the relaxed shape: 847.3 kJ/mol

# C[C@H](CN)CC(F)(F)F

19
positions, relaxed positions, forces, work
C 0.0757 -0.1439 -0.0994 0.0797 -0.1322 -0.0975 10110 4277 7345 52.2
C 0.0476 -0.0183 0.0025 0.0399 -0.0224 0.0003 -2664 -5430 -513 22.0
C 0.0233 -0.0917 0.1516 0.0137 -0.0825 0.1382 -7101 3956 -5736 90.7
N -0.0091 0.0083 0.2418 -0.0084 0.0222 0.2375 4141 9597 -13076 96.3
C -0.0850 0.0308 -0.0639 -0.0835 0.0558 -0.0448 16055 17212 12989 351.2
C -0.0617 0.1648 -0.1359 -0.0580 0.1578 -0.1519 -4904 -9182 -6957 78.7
F 0.0266 0.2395 -0.1167 0.0352 0.2470 -0.1150 5387 6457 3952 50.7
F -0.1744 0.2192 -0.1855 -0.1692 0.2269 -0.1802 -154 792 1463 6.5
F -0.0115 0.1075 -0.2621 -0.0160 0.1038 -0.2674 -37 -429 -898 3.3
H -0.0011 -0.1828 -0.1311 -0.0016 -0.2042 -0.1088 -7683 -5225 -1497 41.1
H 0.1780 -0.1974 -0.0507 0.1671 -0.1861 -0.0611 -3128 538 -1788 29.4
H 0.0981 -0.0961 -0.1844 0.1031 -0.0924 -0.1959 2082 1763 -3168 26.7
H 0.1342 0.0439 0.0203 0.1230 0.0480 0.0107 -225 675 -724 6.1
H -0.0731 -0.1490 0.1384 -0.0764 -0.1441 0.1334 1289 -128 35 -2.5
H 0.1018 -0.1441 0.1579 0.0969 -0.1492 0.1629 5701 -4062 1260 -0.5
H -0.0191 -0.0282 0.3128 -0.0394 -0.0174 0.3251 -2815 -7436 16082 87.3
H 0.0749 0.0700 0.2546 0.0781 0.0711 0.2565 -1158 -499 -151 -2.3
H -0.1243 0.1176 0.0389 -0.1242 0.1101 0.0404 -65 -2832 -1657 9.4
H -0.1505 -0.0091 -0.0942 -0.1602 -0.0121 -0.0823 -14831 -10043 -6961 45.6

Sum of the work: 992.0 kJ/mol. Energy above the relaxed shape: 956.7 kJ/mol